**Bond strengths, calculated (isolated molecules, 298.15 K, some bonds left out, machine-learned potential, ±0.02 eV)**

C#CCCC(CCO)=NO

bond: radicals formed; bond dissociation enthalpy (eV)
C-H: [C]#CCCC(CCO)=NO + hydrogen atom ([H]); 5.784
C-C: [C]#C + [CH2]CC(CCO)=NO; 5.453
O-H: C#CCCC(CC[O])=NO + hydrogen atom ([H]); 4.626
C-C: C#CCC[C]=NO + [CH2]CO; 4.275
C-C: C#CC[CH2] + OCC[C]=NO; 4.221
C-O: C#CCCC(C[CH2])=NO + hydroxyl radical ([OH]); 4.184
C-H: C#CCCC(C[CH]O)=NO + hydrogen atom ([H]); 4.130
C-H: C#CC[CH]C(CCO)=NO + hydrogen atom ([H]); 3.901
C-H: C#C[CH]CC(CCO)=NO + hydrogen atom ([H]); 3.873
C-H: C#CCCC([CH]CO)=NO + hydrogen atom ([H]); 3.856
O-H: C#CCCC(CCO)=N[O] + hydrogen atom ([H]); 3.726
C-C: C#CCCC([CH2])=NO + [CH2]O; 3.294
C-C: C#C[CH2] + [CH2]C(CCO)=NO; 2.918
N-O: C#CCCC(=[N])CCO + hydroxyl radical ([OH]); 2.740

COCNc1cccc(OC(C)=O)c1

C-H: COCNc1cc[c]c(OC(C)=O)c1 + hydrogen atom ([H]); 4.981
C-H: COCNc1[c]c(OC(C)=O)ccc1 + hydrogen atom ([H]); 4.931
C-H: COCNc1[c]ccc(OC(C)=O)c1 + hydrogen atom ([H]); 4.930
C-H: COCNc1c[c]cc(OC(C)=O)c1 + hydrogen atom ([H]); 4.890
C-N: COC[NH] + CC(=O)Oc1c[c]ccc1; 4.437
C-O: COCNc1c[c]ccc1 + CC([O])=O; 4.341
C-H: [CH2]C(=O)Oc1cccc(NCOC)c1 + hydrogen atom ([H]); 4.280
C-H: [CH2]OCNc1cccc(OC(C)=O)c1 + hydrogen atom ([H]); 4.198
C-H: CO[CH]Nc1cccc(OC(C)=O)c1 + hydrogen atom ([H]); 4.061
C-C: COCNc1cccc(O[C]=O)c1 + methyl radical ([CH3]); 4.024
N-H: COC[N]c1cccc(OC(C)=O)c1 + hydrogen atom ([H]); 3.933
C-O: methyl radical ([CH3]) + CC(=O)Oc1cccc(NC[O])c1; 3.688
C-O: methoxy radical (C[O]) + [CH2]Nc1cccc(OC(C)=O)c1; 3.523
C-O: COCNc1cccc([O])c1 + acetyl radical (C[C]=O); 3.283
C-N: [CH2]OC + CC(=O)Oc1cccc([NH])c1; 3.240

COCC(=S)OC

C-H: [CH2]OC(=S)COC + hydrogen atom ([H]); 4.312
C-H: [CH2]OCC(=S)OC + hydrogen atom ([H]); 4.199
C-O: COC[C]=S + methoxy radical (C[O]); 4.065
C-C: [CH2]OC + CO[C]=S; 3.637
C-O: methyl radical ([CH3]) + COC(=S)C[O]; 3.635
C-H: CO[CH]C(=S)OC + hydrogen atom ([H]); 3.477
C-O: methoxy radical (C[O]) + [CH2]C(=S)OC; 3.138
C-O: COCC([O])=S + methyl radical ([CH3]); 2.742

NN=CC=Cc1ccncc1

C-C: [CH]=CC=NN + [c]1ccncc1; 5.103
C-H: NN=CC=Cc1[c]cncc1 + hydrogen atom ([H]); 4.890
C-C: [CH]=NN + [CH]=Cc1ccncc1; 4.752
C-H: NN=CC=Cc1c[c]ncc1 + hydrogen atom ([H]); 4.654
C-H: NN=CC=[C]c1ccncc1 + hydrogen atom ([H]); 4.608
C-H: NN=[C]C=Cc1ccncc1 + hydrogen atom ([H]); 4.441
C-H: NN=C[C]=Cc1ccncc1 + hydrogen atom ([H]); 4.335
N-H: [NH]N=CC=Cc1ccncc1 + hydrogen atom ([H]); 3.642
N-N: amino radical ([NH2]) + [N]=CC=Cc1ccncc1; 2.818

CC(=O)Nc1scnc1N(CC#N)COCF

C-F: [CH2]OCN(CC#N)c1ncsc1NC(C)=O + fluorine atom ([F]); 5.040
C-N: CC([NH])=O + N#CCN(COCF)c1[c]scn1; 4.838
C-H: CC(=O)Nc1s[c]nc1N(CC#N)COCF + hydrogen atom ([H]); 4.808
C-C: [CH2]N(COCF)c1ncsc1NC(C)=O + [C]#N; 4.794
C-N: CC(=O)Nc1[c]ncs1 + N#CC[N]COCF; 4.527
C-H: CC(=O)Nc1scnc1N(CC#N)CO[CH]F + hydrogen atom ([H]); 4.352
C-H: [CH2]C(=O)Nc1scnc1N(CC#N)COCF + hydrogen atom ([H]); 4.244
C-H: CC(=O)Nc1scnc1N([CH]OCF)CC#N + hydrogen atom ([H]); 4.168
C-C: methyl radical ([CH3]) + N#CCN(COCF)c1ncsc1N[C]=O; 3.992
C-H: CC(=O)Nc1scnc1N([CH]C#N)COCF + hydrogen atom ([H]); 3.676
N-H: CC(=O)[N]c1scnc1N(CC#N)COCF + hydrogen atom ([H]); 3.600
C-O: [CH2]N(CC#N)c1ncsc1NC(C)=O + [O]CF; 3.508
C-N: acetyl radical (C[C]=O) + N#CCN(COCF)c1ncsc1[NH]; 3.169
C-N: CC(=O)Nc1scnc1[N]CC#N + [CH2]OCF; 2.852
C-N: CC(=O)Nc1scnc1[N]COCF + [CH2]C#N; 2.470

FC(F)(F)c1nc(Cl)c[nH]1

C-F: fluorine atom ([F]) + F[C](F)c1nc(Cl)c[nH]1; 5.488
C-H: FC(F)(F)c1nc(Cl)[c][nH]1 + hydrogen atom ([H]); 5.319
C-C: F[C](F)F + Clc1c[nH][c]n1; 4.860
C-Cl: FC(F)(F)c1n[c]c[nH]1 + chlorine atom ([Cl]); 4.325
N-H: FC(F)(F)C1=NC(Cl)=C[N]1 + hydrogen atom ([H]); 4.126

COC1CC(Cc2ccccc2)OC1=O

C-H: COC1CC(Cc2cc[c]cc2)OC1=O + hydrogen atom ([H]); 4.897
C-H: COC1CC(Cc2c[c]ccc2)OC1=O + hydrogen atom ([H]); 4.890
C-H: COC1CC(Cc2[c]cccc2)OC1=O + hydrogen atom ([H]); 4.870
C-C: [CH2]C1CC(OC)C(=O)O1 + phenyl radical ([c]1ccccc1); 4.528
C-H: COC1[CH]C(Cc2ccccc2)OC1=O + hydrogen atom ([H]); 4.323
C-H: [CH2]OC1CC(Cc2ccccc2)OC1=O + hydrogen atom ([H]); 4.187
C-H: COC1C[C](Cc2ccccc2)OC1=O + hydrogen atom ([H]); 4.187
C-H: COC1CC([CH]c2ccccc2)OC1=O + hydrogen atom ([H]); 3.905
C-H: CO[C]1CC(Cc2ccccc2)OC1=O + hydrogen atom ([H]); 3.703
C-O: methyl radical ([CH3]) + [O]C1CC(Cc2ccccc2)OC1=O; 3.687
C-O: methoxy radical (C[O]) + O=C1[CH]CC(Cc2ccccc2)O1; 3.426
C-C: COC1C[CH]OC1=O + benzyl radical ([CH2]c1ccccc1); 3.410

methoxymethyloxirane (COCC1CO1)

C-H: COCC1[CH]O1 + hydrogen atom ([H]); 4.491
C-H: COC[C]1CO1 + hydrogen atom ([H]); 4.459
C-H: [CH2]OCC1CO1 + hydrogen atom ([H]); 4.182
C-H: CO[CH]C1CO1 + hydrogen atom ([H]); 4.038
C-C: [CH2]OC + [CH]1CO1; 3.998
C-O: methyl radical ([CH3]) + [O]CC1CO1; 3.654
C-O: methoxy radical (C[O]) + [CH2]C1CO1; 3.582